Geometry and vibrations of CC(C)(CCO)c1n[nH]c(C(=O)O/N=C\c2[nH]ncc2C(N)=O)n1, C13H17N7O4 (calculated, isolated molecules, Å, at the energy minimum)

Vibrational wavenumbers, cm⁻¹: 12, 26, 29, 35, 46, 58, 68, 95, 109, 119, 127, 149, 179, 191, 212, 228, 230, 249, 259, 265, 274, 284, 300, 304, 334, 353, 368, 405, 423, 457, 471, 512, 521, 552, 558, 610, 618, 651, 661, 672, 678, 703, 781, 788, 797, 798, 799, 844, 877, 878, 888, 946, 959, 967, 974, 980, 1012, 1017, 1062, 1068, 1075, 1076, 1090, 1128, 1151, 1164, 1179, 1198, 1217, 1244, 1246, 1263, 1281, 1292, 1315, 1332, 1338, 1358, 1359, 1385, 1400, 1406, 1422, 1457, 1464, 1476, 1487, 1495, 1499, 1508, 1517, 1521, 1533, 1539, 1571, 1579, 1631, 1677, 1747, 1839, 3017, 3032, 3037, 3045, 3059, 3101, 3114, 3116, 3118, 3125, 3214, 3246, 3470, 3604, 3653, 3740, 3861
Zero-point energy: 842.4 kJ/mol
Entropy at 298.15 K (vibrations below 60 cm^-1 counted as 60): 677.4 J/(mol K)
Rotational constants (GHz): 0.436, 0.115, 0.095

41
CC(C)(CCO)c1n[nH]c(C(=O)O/N=C\c2[nH]ncc2C(N)=O)n1
H -0.0274 -0.8242 -2.4802
N -1.3988 2.3705 -0.3945
C -1.6553 -1.8483 -0.5333
C -0.6195 5.7489 0.8842
H 3.4869 -2.3431 1.1756
N -0.2520 2.1893 0.2637
H -1.9707 6.2754 -0.5838
N 1.8059 -2.8311 0.0889
C 2.1003 -0.7868 0.8407
C -0.4561 -3.9879 -1.1757
H -1.8303 -4.3995 0.4350
H -1.0034 -6.5602 0.6434
H 0.7700 -2.3378 -2.9422
C 0.2223 3.3278 0.8315
N 0.9434 -0.7521 0.2037
O 3.8019 0.3058 2.0981
C 1.4397 3.4972 1.6118
N 2.6230 -2.0140 0.7794
H 0.4985 -4.3902 -1.5166
C 0.7973 -2.0324 -0.2448
H -2.5072 -2.2111 -1.1096
C -0.8279 -4.6921 0.1121
H -1.8098 -2.1142 0.5117
H -0.1193 -4.4345 0.9029
H 1.6207 4.4950 1.9864
N 2.3342 2.6310 1.9257
C -0.1315 -1.9086 -2.5048
H -1.2024 -4.2411 -1.9316
H -0.9784 -2.1595 -3.1437
O 0.1610 6.1675 1.7228
C -0.3675 -2.4603 -1.0924
O 1.9243 1.3954 1.3666
H -1.6313 -0.7619 -0.6041
C -0.6986 4.3244 0.5011
H 0.1578 1.2600 0.2851
O -0.7876 -6.0883 -0.1615
C -1.6782 3.6632 -0.2586
H -1.3994 7.5538 0.4180
N -1.5045 6.5691 0.2529
C 2.7524 0.3495 1.5294
H -2.5823 4.0554 -0.6933